Enthalpies of isomers, computed (isolated molecules, 298.15 K)

**C13H17NO4S (±0.3 kcal/mol)**

isomer: ΔH relative to the lowest isomer listed (kcal/mol)
O=C(O)[C@H]1CC[C@@H](S(=O)(=O)Nc2ccccc2)CC1: 0.0
O=C(O)[C@H]1CC[C@H](S(=O)(=O)Nc2ccccc2)CC1: 0.2

**C10H17N (±0.2 kcal/mol)**

C#C[C@@H]1CCCC[C@H]1N(C)C: 0.0
C#C[C@@H]1CCCC[C@@H]1N(C)C: 0.2

**C6H7NO2 (±0.19 kcal/mol)**

CC#C/C(C)=C\[N+](=O)[O-]: 0.0
CC#C/C(C)=C/[N+](=O)[O-]: 0.1

**C9H10N2OS (±0.6 kcal/mol)**

CC(=O)NC(=S)Cc1ccncc1: 0.0
COc1nc2ccc(SC)cc2[nH]1: 1.7
Nc1ccc(CC(=O)/N=C\S)cc1: 6.8
CN(Cc1cccs1)C(=O)CC#N: 12.2
C#C[C@@]1(Oc2cn[nH]c2)CCSC1: 70.1

**C9H9N3O4 (±0.3 kcal/mol)**

NCC(=O)O/N=C/c1ccc([N+](=O)[O-])cc1: 0.0
NCC(=O)O/N=C\c1ccc([N+](=O)[O-])cc1: 2.6

**C7H11BO6 (±0.6 kcal/mol)**

CC(=O)CCC(=O)OC(=O)CB(O)O: 0.0
C=C[C@@H](OC(C)=O)OC(=O)CB(O)O: 8.8

**C7H10O3S (±0.5 kcal/mol)**

C=CCSC(=O)CCC(=O)O: 0.0
C=C(CO/C=C/C(=O)O)SC: 26.7
C[S@@](=O)/C(=C/C(=O)O)C1CC1: 41.1
C=C[C@@H](S)OC(=O)C[C@H]1CO1: 43.5
CC#C[C@@H](C[S@](C)=O)C(=O)O: 46.1

**C7H9NO2 (±0.5 kcal/mol)**

Nc1ccc(CO)cc1O: 0.0
CC(=O)OC/C=C/CC#N: 11.6
OCOCc1ccncc1: 14.6
CN(C=O)Cc1ccco1: 14.7
C#CCN(C(=C)C)C(=O)O: 38.7
C=CO[C@@H](/C=C\C#N)CO: 44.2
C#C[C@@H]1CC[C@@H]([N+](=O)[O-])C1: 96.1
C#C[C@@H]1CCC[C@H]1[N+](=O)[O-]: 97.1